**Computed isomers (gas phase, 298.15 K, ±0.015 eV)**

C6H10FNO

isomer: enthalpy above the lowest of these (eV)
CCN1C[C@@H](F)CC1=O: 0.000
CN1CC[C@@H](F)CC1=O: 0.017
N[C@@H]1C[C@@H](F)CCC1=O: 0.252
CC(C)[C@@H]1C(=O)N[C@H]1F: 0.433
N[C@@H]1CCC(=O)[C@@H](F)C1: 0.451
O/N=C/C1(F)CCCC1: 1.952
C[C@@H]1CCN(F)C(=O)C1: 1.977
CC[C@@H]1CC(=O)N(F)C1: 2.123

C10H18N6O4

CC(C)(C)OCOC(=O)O/N=C(/CN)Nc1nc[nH]n1: 0.000
CC(C)(C)OCOC(=O)O/N=C(\CN)Nc1nc[nH]n1: 0.206

C16H23NOS

c1ccc(OC[C@@]23CCCCC[C@@H]2CSCC3)nc1: 0.000
c1ccc(OC[C@@]23CCCCC[C@H]2CSCC3)nc1: 0.081

C3H10BN3O3

CN(C)NC(=O)NB(O)O: 0.000
NC(N)C(=O)NCB(O)O: 0.365